Computed conformers (isolated molecules, atoms numbered as in the SMILES, hydrogens last, ±0.1 kcal/mol)

**CSc1ccc(OCCF)c(C(C)=O)c1**

| conformer | shape | relative energy (kcal/mol) |
| --- | --- | --- |
| 1 | C1-S2-C3-C4 179°; C5-C6-O7-C8 -10°; C6-O7-C8-C9 -174°; O7-C8-C9-F10 68°; C6-C11-C12-C13 -10° | 0.00 |
| 2 | C1-S2-C3-C4 -125°; C5-C6-O7-C8 -9°; C6-O7-C8-C9 -174°; O7-C8-C9-F10 69°; C6-C11-C12-C13 -22° | 0.73 |
| 3 | C1-S2-C3-C4 -180°; C5-C6-O7-C8 0°; C6-O7-C8-C9 179°; O7-C8-C9-F10 180°; C6-C11-C12-C13 -15° | 0.82 |
| 4 | C1-S2-C3-C4 -178°; C5-C6-O7-C8 -1°; C6-O7-C8-C9 82°; O7-C8-C9-F10 -180°; C6-C11-C12-C13 -17° | 2.00 |

**CC(=O)c1cc2ccc(C(C)C)cc2o1**

| conformer | shape | relative energy (kcal/mol) |
| --- | --- | --- |
| 1 | C1-C2-C4-C5 -180°; C8-C9-C10-C11 -62° | 0.00 |
| 2 | C1-C2-C4-C5 -180°; C8-C9-C10-C11 -118° | 0.13 |
| 3 | C1-C2-C4-C5 0°; C8-C9-C10-C11 -62° | 1.28 |
| 4 | C1-C2-C4-C5 0°; C8-C9-C10-C11 -118° | 1.41 |